Vibrations (computed, gas phase, harmonic)

**O=Cc1ccc(O)nn1, C5H4N2O2**

Frequencies (harmonic, cm-1): 92, 182, 199, 307, 404, 429, 441, 508, 585, 624, 672, 775, 801, 864, 867, 1007, 1026, 1051, 1114, 1201, 1216, 1275, 1330, 1385, 1446, 1490, 1623, 1636, 1760, 2998, 3214, 3228, 3765
Zero-point energy: 236 kJ/mol
Entropy at 298.15 K (vibrations below 60 cm^-1 counted as 60): 352.0 J/(mol K)
Rotational constants (GHz): 5.432, 1.058, 0.886

**N#CCCC(=O)OC(=O)CCc1ccccc1, C13H13NO3**

Frequencies (harmonic, cm-1): 20, 37, 46, 70, 76, 92, 100, 118, 178, 188, 213, 281, 306, 341, 352, 364, 412, 441, 490, 540, 552, 563, 585, 627, 679, 714, 741, 759, 774, 790, 846, 866, 892, 912, 949, 978, 983, 993, 1011, 1018, 1019, 1033, 1049, 1073, 1099, 1114, 1173, 1186, 1200, 1202, 1224, 1232, 1261, 1276, 1327, 1349, 1373, 1374, 1376, 1412, 1463, 1472, 1487, 1495, 1501, 1534, 1631, 1652, 1810, 1853, 2301, 3051, 3066, 3077, 3091, 3102, 3114, 3128, 3155, 3171, 3172, 3186, 3200, 3211
Zero-point energy: 623 kJ/mol
Entropy at 298.15 K (vibrations below 60 cm^-1 counted as 60): 536.0 J/(mol K)
Rotational constants (GHz): 0.575, 0.479, 0.337

**C#CCCB[C@@H]1CO1, C6H9BO**

Frequencies (harmonic, cm-1): 52, 56, 105, 158, 195, 276, 308, 346, 441, 537, 617, 646, 650, 802, 828, 862, 876, 894, 920, 959, 1047, 1057, 1114, 1150, 1166, 1170, 1205, 1232, 1263, 1344, 1359, 1408, 1429, 1493, 1522, 2172, 2618, 2997, 3044, 3057, 3085, 3106, 3137, 3203, 3462
Zero-point energy: 355 kJ/mol
Entropy at 298.15 K (vibrations below 60 cm^-1 counted as 60): 393.5 J/(mol K)
Rotational constants (GHz): 3.201, 1.325, 1.036

**CN(C)c1ccccc1Oc1cnncn1, C11H12N4O**

Frequencies (harmonic, cm-1): 32, 51, 70, 89, 125, 161, 210, 241, 253, 298, 310, 336, 365, 383, 398, 476, 518, 535, 557, 582, 597, 655, 681, 736, 767, 773, 793, 840, 876, 915, 917, 953, 975, 987, 991, 995, 1060, 1060, 1079, 1118, 1124, 1172, 1180, 1187, 1194, 1226, 1236, 1277, 1308, 1324, 1329, 1364, 1374, 1445, 1468, 1471, 1490, 1495, 1506, 1510, 1525, 1542, 1582, 1609, 1629, 1658, 2965, 2977, 3086, 3089, 3136, 3154, 3189, 3202, 3204, 3206, 3212, 3217
Zero-point energy: 584 kJ/mol
Entropy at 298.15 K (vibrations below 60 cm^-1 counted as 60): 486.0 J/(mol K)
Rotational constants (GHz): 0.920, 0.409, 0.350